**Calculated geometry and vibrations (isolated molecules, Å, at the energy minimum)**

CC(=O)NCCC[S@@](C)=O, C6H13NO2S:

23
C6H13NO2S
C -1.6368 2.7385 -0.7394
C -0.5508 1.8848 -1.3474
O 0.3941 2.3699 -1.9525
N -0.7124 0.5478 -1.2071
C 0.2774 -0.3811 -1.7033
C 1.5010 -0.5012 -0.7934
C 1.1708 -0.7078 0.6804
S 0.0329 -2.0841 0.9597
C 0.1460 -2.0709 2.7485
O -1.3355 -1.5853 0.6365
H -2.2573 2.1904 -0.0335
H -1.1770 3.5903 -0.2461
H -2.2686 3.1163 -1.5414
H -1.3979 0.1744 -0.5696
H -0.2132 -1.3465 -1.8154
H 0.6027 -0.0434 -2.6850
H 2.1232 -1.3235 -1.1511
H 2.0874 0.4142 -0.8767
H 0.6747 0.1654 1.1093
H 2.0742 -0.9194 1.2543
H 1.1518 -2.3526 3.0539
H -0.1133 -1.0765 3.1073
H -0.5734 -2.7999 3.1122

Harmonic vibrations (cm^-1): 34, 66, 71, 79, 106, 158, 211, 214, 229, 304, 318, 370, 379, 428, 512, 574, 636, 672, 690, 705, 746, 878, 894, 953, 956, 976, 1006, 1056, 1060, 1086, 1094, 1150, 1186, 1227, 1298, 1315, 1329, 1340, 1387, 1404, 1415, 1442, 1457, 1474, 1480, 1483, 1490, 1496, 1561, 1734, 3041, 3044, 3048, 3056, 3073, 3098, 3108, 3129, 3135, 3150, 3154, 3161, 3598
Zero-point energy: 121.4 kcal/mol
Entropy at 298.15 K (vibrations below 60 cm^-1 counted as 60): 460.7 J/(mol K)
Rotational constants (GHz): 2.105, 0.615, 0.557

N/C=C/[C@@H](F)C=O, C4H6FNO:

13
C4H6FNO
N 1.0674 2.2774 -0.1939
C 0.8299 0.9884 0.2292
C -0.3120 0.3053 0.0720
C -0.4110 -1.1212 0.4541
F -1.3871 -1.2989 1.4425
C -0.8450 -1.9745 -0.7199
O -0.0767 -2.5980 -1.4059
H 1.7712 2.7860 0.3089
H 0.2585 2.8306 -0.4180
H 1.6881 0.5004 0.6740
H -1.1871 0.7713 -0.3661
H 0.5360 -1.4989 0.8379
H -1.9322 -1.9680 -0.9149

Harmonic vibrations (cm^-1): 58, 96, 180, 207, 286, 374, 418, 430, 484, 544, 596, 819, 954, 976, 1026, 1066, 1098, 1175, 1227, 1296, 1314, 1337, 1403, 1412, 1658, 1732, 1790, 2943, 3096, 3162, 3179, 3588, 3702
Zero-point energy: 62.4 kcal/mol
Entropy at 298.15 K (vibrations below 60 cm^-1 counted as 60): 365.1 J/(mol K)
Rotational constants (GHz): 4.272, 1.469, 1.170